## Conformers, computed (gas phase, atoms numbered as in the SMILES, hydrogens last, machine-learned potential, ±0.1 kcal/mol)

### CS(=O)(=O)CNS(=O)(=O)CC(=O)O

| conformer | shape | energy above the lowest (kcal/mol) |
| --- | --- | --- |
| 1 | C1-S2-C5-N6 -179°; S2-C5-N6-S7 -98°; C5-N6-S7-O8 -25°; N6-S7-C10-C11 55°; S7-C10-C11-O12 -21°; hydrogen bond N6-H···O12 2.24 Å | 0.00 |
| 2 | C1-S2-C5-N6 -72°; S2-C5-N6-S7 104°; C5-N6-S7-O8 -145°; N6-S7-C10-C11 -65°; S7-C10-C11-O12 31° | 0.05 |
| 3 | C1-S2-C5-N6 70°; S2-C5-N6-S7 -165°; C5-N6-S7-O8 -140°; N6-S7-C10-C11 -66°; S7-C10-C11-O12 36° | 1.12 |
| 4 | C1-S2-C5-N6 175°; S2-C5-N6-S7 101°; C5-N6-S7-O8 159°; N6-S7-C10-C11 -71°; S7-C10-C11-O12 -133° | 1.28 |
| 5 | C1-S2-C5-N6 153°; S2-C5-N6-S7 -107°; C5-N6-S7-O8 -176°; N6-S7-C10-C11 -78°; S7-C10-C11-O12 23° | 1.70 |

### CS(=O)(=O)CNS(=O)(=O)CC(F)(F)F

| conformer | shape | energy above the lowest (kcal/mol) |
| --- | --- | --- |
| 1 | C1-S2-C5-N6 72°; S2-C5-N6-S7 -104°; C5-N6-S7-O8 9°; N6-S7-C10-C11 71°; S7-C10-C11-F12 -52° | 0.00 |
| 2 | C1-S2-C5-N6 60°; S2-C5-N6-S7 99°; C5-N6-S7-O8 21°; N6-S7-C10-C11 -69°; S7-C10-C11-F12 171° | 0.47 |
| 3 | C1-S2-C5-N6 -68°; S2-C5-N6-S7 97°; C5-N6-S7-O8 -126°; N6-S7-C10-C11 73°; S7-C10-C11-F12 -49° | 0.87 |
| 4 | C1-S2-C5-N6 -71°; S2-C5-N6-S7 170°; C5-N6-S7-O8 138°; N6-S7-C10-C11 71°; S7-C10-C11-F12 -172° | 1.84 |

### CS(=O)(=O)CNS(=O)(=O)CC(N)=O

| conformer | shape | energy above the lowest (kcal/mol) |
| --- | --- | --- |
| 1 | C1-S2-C5-N6 -73°; S2-C5-N6-S7 105°; C5-N6-S7-O8 -15°; N6-S7-C10-C11 53°; S7-C10-C11-N12 54°; hydrogen bond N12-H···O9 2.15 Å | 0.00 |
| 2 | C1-S2-C5-N6 68°; S2-C5-N6-S7 -165°; C5-N6-S7-O8 -18°; N6-S7-C10-C11 -59°; S7-C10-C11-N12 -70°; hydrogen bond N12-H···O8 2.28 Å | 0.31 |
| 3 | C1-S2-C5-N6 -64°; S2-C5-N6-S7 129°; C5-N6-S7-O8 -166°; N6-S7-C10-C11 -55°; S7-C10-C11-N12 -80° | 0.34 |
| 4 | C1-S2-C5-N6 63°; S2-C5-N6-S7 -141°; C5-N6-S7-O8 179°; N6-S7-C10-C11 -56°; S7-C10-C11-N12 -101° | 0.38 |

### CS(=O)(=O)CNS(=O)(=O)CC=O

| conformer | shape | energy above the lowest (kcal/mol) |
| --- | --- | --- |
| 1 | C1-S2-C5-N6 62°; S2-C5-N6-S7 94°; C5-N6-S7-O8 163°; N6-S7-C10-C11 -47°; S7-C10-C11-O12 6° | 0.00 |
| 2 | C1-S2-C5-N6 -179°; S2-C5-N6-S7 -98°; C5-N6-S7-O8 -157°; N6-S7-C10-C11 51°; S7-C10-C11-O12 -8°; hydrogen bond N6-H···O12 2.25 Å | 1.19 |
| 3 | C1-S2-C5-N6 69°; S2-C5-N6-S7 -107°; C5-N6-S7-O8 147°; N6-S7-C10-C11 66°; S7-C10-C11-O12 -96° | 1.38 |
| 4 | C1-S2-C5-N6 -74°; S2-C5-N6-S7 102°; C5-N6-S7-O8 -142°; N6-S7-C10-C11 -58°; S7-C10-C11-O12 7° | 1.39 |

### CS(=O)(=O)CNS(=O)(=O)CCN

| conformer | shape | energy above the lowest (kcal/mol) |
| --- | --- | --- |
| 1 | C1-S2-C5-N6 63°; S2-C5-N6-S7 -158°; C5-N6-S7-O8 39°; N6-S7-C10-C11 -71°; S7-C10-C11-N12 65°; hydrogen bond N6-H···N12 2.21 Å | 0.00 |
| 2 | C1-S2-C5-N6 -70°; S2-C5-N6-S7 97°; C5-N6-S7-O8 -127°; N6-S7-C10-C11 -180°; S7-C10-C11-N12 73° | 1.69 |
| 3 | C1-S2-C5-N6 68°; S2-C5-N6-S7 -98°; C5-N6-S7-O8 130°; N6-S7-C10-C11 -178°; S7-C10-C11-N12 -178° | 2.08 |
| 4 | C1-S2-C5-N6 -70°; S2-C5-N6-S7 100°; C5-N6-S7-O8 -135°; N6-S7-C10-C11 63°; S7-C10-C11-N12 -180° | 2.22 |
| 5 | C1-S2-C5-N6 -171°; S2-C5-N6-S7 -103°; C5-N6-S7-O8 -167°; N6-S7-C10-C11 59°; S7-C10-C11-N12 -170° | 2.40 |

### CS(=O)(=O)CNS(=O)(=O)CCO

| conformer | shape | energy above the lowest (kcal/mol) |
| --- | --- | --- |
| 1 | C1-S2-C5-N6 73°; S2-C5-N6-S7 -102°; C5-N6-S7-O8 141°; N6-S7-C10-C11 -69°; S7-C10-C11-O12 -73°; hydrogen bond O12-H···O8 2.08 Å | 0.00 |
| 2 | C1-S2-C5-N6 64°; S2-C5-N6-S7 -153°; C5-N6-S7-O8 44°; N6-S7-C10-C11 -69°; S7-C10-C11-O12 66° | 0.53 |
| 3 | C1-S2-C5-N6 -68°; S2-C5-N6-S7 106°; C5-N6-S7-O8 -148°; N6-S7-C10-C11 -78°; S7-C10-C11-O12 66° | 1.08 |
| 4 | C1-S2-C5-N6 -72°; S2-C5-N6-S7 103°; C5-N6-S7-O8 -145°; N6-S7-C10-C11 -75°; S7-C10-C11-O12 63° | 1.62 |
| 5 | C1-S2-C5-N6 -173°; S2-C5-N6-S7 -106°; C5-N6-S7-O8 -32°; N6-S7-C10-C11 -170°; S7-C10-C11-O12 75°; hydrogen bond O12-H···O8 2.11 Å | 1.88 |